Computed acidities (gas phase, 298.15 K, from a machine-learned potential, ±1.8 kJ/mol):

**CC1CCC(C=O)C1**

ion formed,atom,deprotonation enthalpy (kJ/mol)
CC1CC[C-](C=O)C1,C,1527.5

**CC1CCC(N)C1**

ion formed,atom,deprotonation enthalpy (kJ/mol)
CC1CCC([NH-])C1,N,1648.2

**CC1CCC(O)C1**

ion formed,atom,deprotonation enthalpy (kJ/mol)
CC1CCC([O-])C1,O,1567.0